Relaxed molecules: calculated positions (Å); atoms in the order of the SMILES, hydrogens last

## C(=C(\C1CCC1)C1CC1)/[C@@H]1CO1

Positions:
C1 -0.17 1.30 -0.23
C2 -0.05 -0.04 -0.15
C3 -0.47 -0.79 1.07
C4 0.61 -1.60 1.83
C5 -0.14 -1.27 3.14
C6 -0.78 -0.07 2.41
C7 0.51 -0.90 -1.23
C8 -0.38 -1.93 -1.87
C9 0.09 -0.75 -2.67
C10 0.29 2.13 -1.36
C11 0.48 3.57 -1.18
O12 -0.67 3.08 -1.87
H13 -0.62 1.84 0.59
H14 -1.29 -1.46 0.82
H15 1.57 -1.09 1.79
H16 0.75 -2.65 1.56
H17 0.45 -1.07 4.03
H18 -0.88 -2.04 3.37
H19 -1.82 0.17 2.62
H20 -0.17 0.82 2.52
H21 1.53 -1.22 -1.07
H22 0.04 -2.90 -2.08
H23 -1.42 -1.94 -1.57
H24 -0.64 0.01 -2.90
H25 0.83 -0.92 -3.43
H26 0.87 1.64 -2.13
H27 1.20 4.09 -1.80
H28 0.28 4.01 -0.22

Double bond: C1=C2

Angles: C2–C1–C10 125°, C1–C2–C3 122°, C1–C2–C7 124°, C3–C2–C7 114°, C2–C3–C4 118°, C2–C3–C6 122°, C4–C3–C6 88°, C3–C4–C5 88°, C4–C5–C6 88°, C3–C6–C5 88°, C2–C7–C8 119°, C2–C7–C9 122°, C8–C7–C9 60°, C7–C8–C9 60°, C7–C9–C8 60°, C1–C10–C11 120°, C1–C10–O12 116°, C11–C10–O12 59°, C10–C11–O12 60°, C10–O12–C11 61°

C1=C2 Z: C10 and C7 on the same side

## N#CC[C@@H]1CN1

Positions:
N1 -0.73 -3.03 0.47
C2 -0.16 -2.04 0.59
C3 0.55 -0.76 0.73
C4 -0.29 0.39 0.23
C5 -0.21 0.81 -1.18
N6 0.49 1.58 -0.13
H7 1.48 -0.80 0.16
H8 0.81 -0.62 1.78
H9 -1.23 0.53 0.74
H10 -1.10 1.24 -1.63
H11 0.44 0.28 -1.85
H12 -0.04 2.41 0.09

Triple bond: N1#C2

Angles: N1–C2–C3 179°, C2–C3–C4 111°, C3–C4–C5 120°, C3–C4–N6 114°, C5–C4–N6 60°, C4–C5–N6 60°, C4–N6–C5 60°